Heats of reaction (computed, isolated molecules, 298.15 K, ±0.7 kcal/mol):

reaction: type | heat of reaction (kcal/mol) | ΔG (kcal/mol)
- formaldehyde, C=O + CCc1cc(C)c(F)o1 -> CCc1cc(C=O)c(F)o1 + methane, C: reverse of the exchange of groups with methane | -12.5 | -10.8
- CC(Cl)c1cc(C=O)c(F)o1 + hydrogen chloride, Cl -> CCc1cc(C=O)c(F)o1 + chlorine, ClCl: reverse of the chlorination of a saturated carbon | 28.1 | 27.2
- CCc1c(S)oc(CO)c1[N+](=O)[O-] + water, O -> CCc1cc(CO)oc1S + nitric acid, O[N+](=O)[O-]: reverse of the nitration of the aromatic ring with nitric acid | 29.4 | 26.8
- CC(Cl)c1cc(CO)oc1S + hydrogen chloride, Cl -> CCc1cc(CO)oc1S + chlorine, ClCl: reverse of the chlorination of a saturated carbon | 30.0 | 29.1
- CCc1cc(N(C)CCl)c(C(F)(F)F)o1 + hydrogen chloride, Cl -> CCc1cc(N(C)C)c(C(F)(F)F)o1 + chlorine, ClCl: reverse of the chlorination of a saturated carbon | 33.3 | 32.6
- CCc1cc(N(C)C)c(C)o1 + fluoroform, FC(F)F -> CCc1cc(N(C)C)c(C(F)(F)F)o1 + methane, C: reverse of the exchange of groups with methane | -1.2 | 1.1
- ethane, CC + Cc1cc(N)c(O)o1 -> CCc1cc(N)c(O)o1 + methane, C: reverse of the exchange of groups with methane | -2.4 | -1.7
- Nc1cc(CCCl)oc1O + hydrogen chloride, Cl -> CCc1cc(N)c(O)o1 + chlorine, ClCl: reverse of the chlorination of a saturated carbon | 27.1 | 27.1